# Electron affinities of radicals (computed, gas phase, 298.15 K, from a machine-learned potential, ±0.6 kcal/mol)

radical: anion; electron affinity (kcal/mol)
- CC(C)c1ccnc([NH])c1: CC(C)c1ccnc([NH-])c1; 46.2
- [O]B(O)CN(C=O)Cc1ccc([N+](=O)[O-])cc1: O=CN(CB([O-])O)Cc1ccc([N+](=O)[O-])cc1; 90.8